# Bond lengths and angles, computed (isolated molecules, atoms numbered as in the SMILES, hydrogens last)

## NCC/C=C/C(N)=O

| bond | length (Å) |
| --- | --- |
| N1-C2 | 1.460 |
| C2-C3 | 1.526 |
| C3-C4 | 1.492 |
| C4=C5 | 1.334 |
| C5-C6 | 1.487 |
| C6-N7 | 1.361 |
| C6=O8 | 1.218 |

| angle | value (degrees) |
| --- | --- |
| N1-C2-C3 | 109.8 |
| C2-C3-C4 | 111.2 |
| C3-C4-C5 | 125.0 |
| C4-C5-C6 | 120.5 |
| C5-C6-N7 | 114.4 |
| C5-C6-O8 | 123.5 |
| N7-C6-O8 | 122.1 |

## COc1cc(P(C)C)on1

| bond | length (Å) |
| --- | --- |
| C1-O2 | 1.429 |
| O2-C3 | 1.333 |
| C3:C4 | 1.423 |
| C4:C5 | 1.356 |
| C5-P6 | 1.817 |
| P6-C7 | 1.837 |
| P6-C8 | 1.837 |
| C5:O9 | 1.354 |
| O9:N10 | 1.400 |
| N10:C3 | 1.309 |

| angle | value (degrees) |
| --- | --- |
| C1-O2-C3 | 114.5 |
| O2-C3-C4 | 124.2 |
| O2-C3-N10 | 123.1 |
| C4-C3-N10 | 112.6 |
| C3-C4-C5 | 103.5 |
| C4-C5-P6 | 130.6 |
| C4-C5-O9 | 109.7 |
| P6-C5-O9 | 119.7 |
| C5-P6-C7 | 98.7 |
| C5-P6-C8 | 98.7 |
| C7-P6-C8 | 99.5 |
| C5-O9-N10 | 109.3 |
| O9-N10-C3 | 104.9 |

## OCC[C@H]1O[C@H]1Cl

| bond | length (Å) |
| --- | --- |
| O1-C2 | 1.423 |
| C2-C3 | 1.514 |
| C3-C4 | 1.497 |
| C4-O5 | 1.454 |
| O5-C6 | 1.395 |
| C6-Cl7 | 1.757 |
| C6-C4 | 1.458 |

| angle | value (degrees) |
| --- | --- |
| O1-C2-C3 | 107.5 |
| C2-C3-C4 | 111.0 |
| C3-C4-O5 | 115.9 |
| C3-C4-C6 | 123.2 |
| O5-C4-C6 | 57.3 |
| C4-O5-C6 | 61.5 |
| O5-C6-Cl7 | 117.1 |
| O5-C6-C4 | 61.2 |
| Cl7-C6-C4 | 121.4 |